Bonds broken and formed (computed, gas phase, 298.15 K, bond dissociation enthalpies in kJ/mol, from a machine-learned potential, ±2 kJ/mol):

CP(C)c1nccs1 + chlorine (ClCl) → hydrogen chloride (Cl) + CP(C)c1ncc(Cl)s1
Broken: H-C in CP(C)c1nccs1 495, Cl-Cl in chlorine (ClCl) 242
Formed: H-Cl in hydrogen chloride (Cl) 431, C-Cl in CP(C)c1ncc(Cl)s1 408
ΔH = 737 - 839 = -102 kJ/mol

CP(C)c1ncncn1 + hydrogen chloride (Cl) → CP(CCl)c1ncncn1 + hydrogen ([H][H])
Broken: C-H in CP(C)c1ncncn1 410, Cl-H in hydrogen chloride (Cl) 431
Formed: C-Cl in CP(CCl)c1ncncn1 333, H-H in hydrogen ([H][H]) 435
ΔH = 841 - 768 = 73 kJ/mol